# Electron affinities of radicals, calculated (isolated molecules, 298.15 K, ±0.02 eV)

{"radical": "N=C(CCF)B([O])O", "anion": "N=C(CCF)B([O-])O", "electron_affinity_ev": 3.591}